## Calculated isomers (isolated molecules, 298.15 K, machine-learned potential, ±0.3 kcal/mol)

### C5H7FS

| isomer | relative enthalpy (kcal/mol) |
| --- | --- |
| C=C(C)CC(F)=S | 0.0 |
| C=CCCC(F)=S | 2.7 |
| CSC1=C[C@H](F)C1 | 12.5 |
| F/C(=C\S)C1CC1 | 12.7 |
| CS[C@H]1C=C(F)C1 | 16.5 |
| C#CCSCCF | 25.9 |

### C10H17N5O3

| isomer | relative enthalpy (kcal/mol) |
| --- | --- |
| CO[C@H]1CCCCC[C@H]1NC(=O)Nc1nnno1 | 0.0 |
| CO[C@H]1CCCCC[C@@H]1NC(=O)Nc1nnno1 | 0.4 |